Calculated vibrations (gas phase, harmonic)

**N=C(Cc1cccs1)c1ccncc1, C11H10N2S**

Frequencies (harmonic, cm-1): 26, 36, 49, 100, 156, 187, 249, 269, 375, 384, 429, 477, 487, 543, 573, 594, 650, 676, 709, 738, 758, 759, 780, 839, 858, 867, 893, 914, 920, 964, 987, 1009, 1009, 1044, 1060, 1089, 1096, 1113, 1142, 1198, 1210, 1244, 1257, 1271, 1337, 1351, 1390, 1408, 1444, 1479, 1488, 1532, 1579, 1600, 1644, 1675, 3040, 3084, 3175, 3179, 3206, 3207, 3221, 3226, 3257, 3459
Zero-point energy: 490.3 kJ/mol
Entropy at 298.15 K (vibrations below 60 cm^-1 counted as 60): 455.0 J/(mol K)
Rotational constants (GHz): 1.141, 0.393, 0.342

**N=C(Cl)Cc1ccc([N+](=O)[O-])cc1, C8H7ClN2O2**

Frequencies (harmonic, cm-1): 23, 40, 55, 58, 129, 207, 276, 320, 358, 390, 417, 444, 484, 528, 554, 634, 640, 670, 716, 768, 819, 852, 870, 877, 908, 965, 984, 998, 1015, 1037, 1120, 1134, 1181, 1198, 1226, 1267, 1324, 1339, 1351, 1387, 1450, 1479, 1535, 1587, 1650, 1657, 1717, 3072, 3132, 3188, 3193, 3236, 3236, 3504
Zero-point energy: 378.0 kJ/mol
Entropy at 298.15 K (vibrations below 60 cm^-1 counted as 60): 453.8 J/(mol K)
Rotational constants (GHz): 1.726, 0.325, 0.304

**N=C(F)CC(=O)O, C3H4FNO2**

Frequencies (harmonic, cm-1): 57, 87, 265, 378, 411, 451, 602, 611, 672, 836, 885, 892, 940, 968, 1064, 1241, 1254, 1289, 1398, 1447, 1481, 1776, 1838, 3076, 3117, 3440, 3537
Zero-point energy: 203.4 kJ/mol
Entropy at 298.15 K (vibrations below 60 cm^-1 counted as 60): 343.8 J/(mol K)
Rotational constants (GHz): 5.917, 1.716, 1.341

**N=C(F)CC1CC1, C5H8FN**

Frequencies (harmonic, cm-1): 60, 75, 158, 325, 363, 422, 537, 647, 779, 817, 837, 862, 914, 917, 968, 1015, 1052, 1066, 1080, 1141, 1153, 1204, 1226, 1262, 1301, 1354, 1425, 1473, 1480, 1521, 1776, 3055, 3124, 3145, 3150, 3180, 3232, 3245, 3500
Zero-point energy: 328.0 kJ/mol
Entropy at 298.15 K (vibrations below 60 cm^-1 counted as 60): 353.0 J/(mol K)
Rotational constants (GHz): 5.667, 1.563, 1.462

**N=C(F)CCN, C3H7FN2**

Frequencies (harmonic, cm-1): 36, 114, 192, 278, 410, 432, 529, 658, 788, 865, 879, 921, 928, 1038, 1053, 1122, 1167, 1245, 1312, 1361, 1400, 1405, 1477, 1504, 1670, 1773, 3057, 3064, 3108, 3131, 3497, 3503, 3586
Zero-point energy: 284.1 kJ/mol
Entropy at 298.15 K (vibrations below 60 cm^-1 counted as 60): 341.2 J/(mol K)
Rotational constants (GHz): 5.667, 2.415, 2.181

**N=C(F)C[N+](=O)[O-], C2H3FN2O2**

Frequencies (harmonic, cm-1): 38, 88, 172, 381, 415, 522, 582, 612, 765, 890, 925, 945, 1012, 1082, 1236, 1311, 1372, 1407, 1467, 1629, 1786, 3117, 3187, 3506
Zero-point energy: 170.1 kJ/mol
Entropy at 298.15 K (vibrations below 60 cm^-1 counted as 60): 343.8 J/(mol K)
Rotational constants (GHz): 5.741, 1.772, 1.709